## Calculated electron affinities of radicals (isolated molecules, 298.15 K, from a machine-learned potential, ±0.5 kcal/mol)

radical            anion               electron affinity (kcal/mol)
CC=CC1CC(C[NH])C1  CC=CC1CC(C[NH-])C1  18.6
[CH2]S(=O)C(=C)C   C=C(C)S([CH2-])=O   42.8
CC[CH]C(=O)C=CO    CC[CH-]C(=O)C=CO    49.7
C=C([O])CC(F)(F)F  C=C([O-])CC(F)(F)F  52.0
CCCC(=O)C=C[O]     CCCC(=O)C=C[O-]     66.8
[C]#CCC#CCCC       [C-]#CCC#CCCC       69.7